Geometry (computed, isolated molecules, Å, at the energy minimum):

CC(C)/C(=N\c1ccc2cnncc2c1)N1CCC[C@@H]1S, C16H20N4S

41
CC(C)/C(=N\c1ccc2cnncc2c1)N1CCC[C@@H]1S C16H20N4S
C -0.0786 1.4233 -0.6029
C 2.2498 0.7375 -2.4321
H 1.1036 2.9213 -1.6800
H -1.9852 -1.6225 0.1563
C 3.7556 -1.0757 -2.0848
H -3.4719 0.0732 5.2056
C 0.7576 0.1631 -0.4566
H -1.7461 2.1532 -1.7576
C 0.7069 2.7322 -0.6859
H -0.6554 1.4685 0.3207
C -1.2483 0.1002 3.5670
C -3.6083 -0.3904 4.2352
N 1.8005 -0.0762 -1.2991
C -2.5315 -0.4300 3.3143
C 3.1790 -0.2015 -3.1942
H 0.7202 0.3926 2.7883
N -4.8010 -0.8817 4.0126
C -4.1063 -1.5585 1.9145
C -2.7899 -1.0488 2.0823
C 2.5475 -1.3159 -1.1885
C -1.0898 1.2831 -1.7421
H -1.7051 0.3947 -1.6074
C -0.2734 0.0055 2.6074
H 2.6054 -0.8140 -3.8881
H -4.3804 -2.0505 0.9884
H 2.7995 1.6118 -2.0798
S 1.6350 -2.7818 -1.8080
N -5.0558 -1.4851 2.8110
H 1.4165 1.0771 -3.0417
H 1.5341 2.7480 0.0238
C -1.7837 -1.1352 1.1017
H 0.0402 3.5583 -0.4407
H 2.7913 -1.5058 -0.1481
H 4.5119 -0.5254 -1.5230
H -1.0418 0.5729 4.5182
C -0.5325 -0.6047 1.3498
H -0.6049 1.2128 -2.7144
H 3.9362 0.3427 -3.7534
N 0.5077 -0.7445 0.4297
H 0.6952 -2.7205 -0.8567
H 4.1958 -2.0033 -2.4419

Rotational constants (GHz): 0.624, 0.143, 0.133

CS(=O)(=O)[C@@H]1CCCS[C@H]2S[C@H]21, C7H12O2S3

24
CS(=O)(=O)[C@@H]1CCCS[C@H]2S[C@H]21 C7H12O2S3
H 2.9496 2.4058 0.2987
O -2.8047 -0.5364 0.4283
H 0.6627 -0.9890 0.3495
H -1.8373 -2.5052 -1.2677
S 2.4044 0.6875 -1.1946
C -0.1178 0.9004 1.1035
O -1.3809 -1.6826 2.1105
H 1.3999 2.7340 -0.4593
H -0.7714 1.6747 0.6956
S -1.6269 -1.2920 0.7521
H 0.6126 1.3571 -2.7059
H 1.9233 0.6558 1.7285
H -0.6595 -3.2534 -0.1366
C -1.6204 -2.7561 -0.2343
H -0.5061 0.6460 2.0902
C 1.9917 1.9597 0.0321
H 1.2550 2.2537 2.0055
C 0.8170 0.5699 -1.9907
C 1.3012 1.4347 1.2834
H -1.3101 0.4859 -1.4850
S 0.2881 -1.0661 -2.5426
C -0.3535 0.0338 -1.2470
H -2.4125 -3.3747 0.1820
C -0.2043 -0.3435 0.2039

Rotational constants (GHz): 1.003, 0.521, 0.390